A distorted molecule: computed positions (Å) and forces (eV/Å, ±0.009); atoms in the order of the SMILES, hydrogens last

## CS(=O)(=O)CSC(=O)CB(O)O

Energy above the relaxed shape: 4.555 eV

| atom | x (Å) | y (Å) | z (Å) | Fx (eV/Å) | Fy (eV/Å) | Fz (eV/Å) |
| --- | --- | --- | --- | --- | --- | --- |
| C1 | 1.741 | 0.945 | 2.398 | -0.935 | 3.385 | 1.847 |
| S2 | 1.485 | -0.264 | 1.231 | -7.694 | -0.753 | 5.558 |
| O3 | 1.950 | -1.457 | 1.707 | 4.890 | -4.675 | 0.693 |
| O4 | 1.373 | 0.185 | -0.045 | 1.186 | 2.158 | -5.509 |
| C5 | -0.315 | -0.805 | 1.677 | 0.045 | 0.283 | -0.607 |
| S6 | -1.581 | 0.362 | 1.325 | -0.182 | 0.535 | 0.883 |
| C7 | -1.684 | 0.543 | -0.422 | 2.266 | -5.751 | 1.946 |
| O8 | -2.296 | 1.477 | -0.718 | -1.961 | 3.666 | -2.921 |
| C9 | -1.220 | -0.732 | -1.289 | -5.692 | 10.363 | -6.238 |
| B10 | -0.290 | -0.119 | -2.545 | 0.873 | 1.708 | 0.667 |
| O11 | -0.083 | 1.417 | -2.949 | -1.112 | -5.662 | 1.452 |
| O12 | 0.418 | -1.137 | -3.064 | 3.425 | 1.891 | -1.959 |
| H13 | 0.847 | 1.776 | 2.312 | 2.254 | -2.134 | 0.063 |
| H14 | 1.802 | 0.562 | 3.467 | -0.378 | 0.057 | -1.636 |
| H15 | 2.697 | 1.429 | 2.209 | 0.021 | 0.277 | -0.173 |
| H16 | -0.532 | -1.052 | 2.726 | 0.879 | 0.106 | -0.110 |
| H17 | -0.473 | -1.744 | 1.111 | 0.439 | 0.491 | 0.218 |
| H18 | -2.328 | -0.849 | -1.827 | 2.639 | -0.256 | 1.188 |
| H19 | -0.979 | -1.520 | -0.830 | 2.218 | -5.851 | 3.422 |
| H20 | -0.884 | 1.617 | -2.459 | -0.353 | 1.492 | 0.085 |
| H21 | 1.277 | -0.750 | -3.536 | -2.830 | -1.327 | 1.131 |